# Computed proton affinity by substituent (gas phase, 298.15 K, machine-learned potential, ±2 kJ/mol)

| substituent | molecule | product | proton affinity (kJ/mol) |
| --- | --- | --- | --- |
| cyano | CN(C)c1ccc(C#N)nn1 | CN(C)c1ccc(C#N)[nH+]n1 | 915.6 |
| nitro | CN(C)c1ccc([N+](=O)[O-])nn1 | CN(C)c1ccc([N+](=O)[O-])[nH+]n1 | 916.4 |
| fluoro | CN(C)c1ccc(F)nn1 | CN(C)c1ccc(F)[nH+]n1 | 930.9 |
| trifluoromethyl | CN(C)c1ccc(C(F)(F)F)nn1 | CN(C)c1ccc(C(F)(F)F)[nH+]n1 | 931.2 |
| methylsulfonyl | CN(C)c1ccc(S(C)(=O)=O)nn1 | CN(C)c1ccc(S(C)(=O)=O)[nH+]n1 | 939.0 |
| carboxy | CN(C)c1ccc(C(=O)O)nn1 | CN(C)c1ccc(C(=O)O)[nH+]n1 | 942.9 |
| formyl | CN(C)c1ccc(C=O)nn1 | CN(C)c1ccc(C=O)[nH+]n1 | 943.5 |
| chloro | CN(C)c1ccc(Cl)nn1 | CN(C)c1ccc(Cl)[nH+]n1 | 947.2 |
| bromo | CN(C)c1ccc(Br)nn1 | CN(C)c1ccc(Br)[nH+]n1 | 950.8 |
| carbamoyl | CN(C)c1ccc(C(N)=O)nn1 | CN(C)c1ccc(C(N)=O)[nH+]n1 | 951.4 |
| hydroxy | CN(C)c1ccc(O)nn1 | CN(C)c1ccc(O)[nH+]n1 | 952.0 |
| acetyl | CC(=O)c1ccc(N(C)C)nn1 | CC(=O)c1ccc(N(C)C)n[nH+]1 | 960.0 |
| mercapto | CN(C)c1ccc(S)nn1 | CN(C)c1ccc(S)[nH+]n1 | 960.8 |
| methoxy | COc1ccc(N(C)C)nn1 | COc1ccc(N(C)C)n[nH+]1 | 968.6 |
| H | CN(C)c1cccnn1 | CN(C)c1ccc[nH+]n1 | 970.7 |
| ethynyl | C#Cc1ccc(N(C)C)nn1 | C#Cc1ccc(N(C)C)n[nH+]1 | 971.6 |
| methylthio | CSc1ccc(N(C)C)nn1 | CSc1ccc(N(C)C)n[nH+]1 | 977.3 |
| acetoxy | CC(=O)Oc1ccc(N(C)C)nn1 | CC(=O)Oc1ccc(N(C)C)n[nH+]1 | 977.7 |
| methoxycarbonyl | COC(=O)c1ccc(N(C)C)nn1 | COC(=O)c1ccc(N(C)C)n[nH+]1 | 977.7 |
| vinyl | C=Cc1ccc(N(C)C)nn1 | C=Cc1ccc(N(C)C)n[nH+]1 | 984.0 |
| methyl | Cc1ccc(N(C)C)nn1 | Cc1ccc(N(C)C)n[nH+]1 | 987.6 |
| hydroxymethyl | CN(C)c1ccc(CO)nn1 | CN(C)c1ccc(CO)[nH+]n1 | 988.5 |
| amino | CN(C)c1ccc(N)nn1 | CN(C)c1ccc(N)[nH+]n1 | 988.8 |
| acetamido | CC(=O)Nc1ccc(N(C)C)nn1 | CC(=O)Nc1ccc(N(C)C)n[nH+]1 | 990.4 |
| ethyl | CCc1ccc(N(C)C)nn1 | CCc1ccc(N(C)C)n[nH+]1 | 991.5 |
| cyclopropyl | CN(C)c1ccc(C2CC2)nn1 | CN(C)c1ccc(C2CC2)[nH+]n1 | 992.6 |
| phenyl | CN(C)c1ccc(-c2ccccc2)nn1 | CN(C)c1ccc(-c2ccccc2)[nH+]n1 | 993.8 |
| isopropyl | CC(C)c1ccc(N(C)C)nn1 | CC(C)c1ccc(N(C)C)n[nH+]1 | 995.6 |
| tert-butyl | CN(C)c1ccc(C(C)(C)C)nn1 | CN(C)c1ccc(C(C)(C)C)[nH+]n1 | 1001.6 |
| benzyl | CN(C)c1ccc(Cc2ccccc2)nn1 | CN(C)c1ccc(Cc2ccccc2)[nH+]n1 | 1004.2 |
| dimethylamino | CN(C)c1ccc(N(C)C)nn1 | CN(C)c1ccc(N(C)C)[nH+]n1 | 1012.2 |
| aminomethyl | CN(C)c1ccc(CN)nn1 | CN(C)c1ccc(CN)[nH+]n1 | 1012.3 |